Conformers (calculated, isolated molecules, atoms numbered as in the SMILES, hydrogens last, from a machine-learned potential, ±0.4 kJ/mol)

**O=C(CCl)[C@H]1c2c(ncn2B(O)O)N[C@@H]1OC1CCCCC1**

conformer: shape | ΔE (kJ/mol)
1: O1-C2-C3-Cl4 -10°; O1-C2-C5-C6 84°; C9-N10-B11-O12 -168°; N10-B11-O12-H27 13°; N10-B11-O13-H28 -176°; O16 on C17 equatorial; hydrogen bond O12-H···O1 1.86 Å | 0.00
2: O1-C2-C3-Cl4 -128°; O1-C2-C5-C6 -32°; C9-N10-B11-O12 4°; N10-B11-O12-H27 0°; N10-B11-O13-H28 -180°; O16 on C17 equatorial | 13.30
3: O1-C2-C3-Cl4 3°; O1-C2-C5-C6 -53°; C9-N10-B11-O12 -3°; N10-B11-O12-H27 -3°; N10-B11-O13-H28 176°; O16 on C17 equatorial | 19.38
4: O1-C2-C3-Cl4 6°; O1-C2-C5-C6 157°; C9-N10-B11-O12 6°; N10-B11-O12-H27 -178°; N10-B11-O13-H28 -180°; O16 on C17 equatorial | 20.82
5: O1-C2-C3-Cl4 5°; O1-C2-C5-C6 158°; C9-N10-B11-O12 5°; N10-B11-O12-H27 -179°; N10-B11-O13-H28 -179°; O16 on C17 equatorial | 25.16

**NN[C@H]1CCC[C@H]1C[C@H]1CC[C@H](F)C1**

1: H15-N1-N2-C3 -31°; N1-N2-C3-C4 66°; C6-C7-C8-C9 -62°; C7-C8-C9-C10 -180° | 0.00
2: H15-N1-N2-C3 163°; N1-N2-C3-C4 175°; C6-C7-C8-C9 -78°; C7-C8-C9-C10 178° | 1.36
3: H15-N1-N2-C3 87°; N1-N2-C3-C4 173°; C6-C7-C8-C9 -162°; C7-C8-C9-C10 60° | 5.15
4: H15-N1-N2-C3 91°; N1-N2-C3-C4 -52°; C6-C7-C8-C9 -62°; C7-C8-C9-C10 -178° | 5.20
5: H15-N1-N2-C3 -85°; N1-N2-C3-C4 70°; C6-C7-C8-C9 -118°; C7-C8-C9-C10 175° | 7.02

**NN[C@H]1CCC[C@H]1C[C@H]1CC[C@@H](F)C1**

1: H15-N1-N2-C3 -157°; N1-N2-C3-C4 72°; C6-C7-C8-C9 -75°; C7-C8-C9-C10 69° | 0.00
2: H15-N1-N2-C3 -157°; N1-N2-C3-C4 71°; C6-C7-C8-C9 -64°; C7-C8-C9-C10 179° | 1.70
3: H15-N1-N2-C3 88°; N1-N2-C3-C4 157°; C6-C7-C8-C9 -71°; C7-C8-C9-C10 70° | 1.72
4: H15-N1-N2-C3 -86°; N1-N2-C3-C4 70°; C6-C7-C8-C9 -68°; C7-C8-C9-C10 -178° | 4.79
5: H15-N1-N2-C3 -75°; N1-N2-C3-C4 77°; C6-C7-C8-C9 -64°; C7-C8-C9-C10 178° | 6.19

**NN[C@H]1CCC[C@H]1C[C@@H]1CC[C@H](F)C1**

1: H15-N1-N2-C3 86°; N1-N2-C3-C4 65°; C6-C7-C8-C9 178°; C7-C8-C9-C10 -179° | 0.00
2: H15-N1-N2-C3 85°; N1-N2-C3-C4 179°; C6-C7-C8-C9 -68°; C7-C8-C9-C10 -59° | 2.06
3: H15-N1-N2-C3 29°; N1-N2-C3-C4 78°; C6-C7-C8-C9 -174°; C7-C8-C9-C10 48° | 4.16
4: H15-N1-N2-C3 -89°; N1-N2-C3-C4 64°; C6-C7-C8-C9 -63°; C7-C8-C9-C10 -59° | 5.04
5: H15-N1-N2-C3 -31°; N1-N2-C3-C4 66°; C6-C7-C8-C9 177°; C7-C8-C9-C10 179° | 5.07

**NN[C@H]1CCC[C@H]1C[C@@H]1CC[C@@H](F)C1**

1: H15-N1-N2-C3 30°; N1-N2-C3-C4 75°; C6-C7-C8-C9 177°; C7-C8-C9-C10 178° | 0.00
2: H15-N1-N2-C3 30°; N1-N2-C3-C4 75°; C6-C7-C8-C9 -172°; C7-C8-C9-C10 -79° | 4.36
3: H15-N1-N2-C3 158°; N1-N2-C3-C4 161°; C6-C7-C8-C9 -173°; C7-C8-C9-C10 -176° | 6.38
4: H15-N1-N2-C3 -86°; N1-N2-C3-C4 70°; C6-C7-C8-C9 -91°; C7-C8-C9-C10 -177° | 11.36
5: H15-N1-N2-C3 29°; N1-N2-C3-C4 74°; C6-C7-C8-C9 -71°; C7-C8-C9-C10 71° | 12.84

**O=Cc1ccccc1S(=O)(=O)c1ccccc1C(=O)O**

1: O1-C2-C3-C4 10°; C7-C8-S9-O10 -3°; C8-S9-C12-C13 -122°; C16-C17-C18-O19 39°; C17-C18-O20-H30 -11°; hydrogen bond O20-H···O10 1.80 Å | 0.00
2: O1-C2-C3-C4 -47°; C7-C8-S9-O10 -53°; C8-S9-C12-C13 -103°; C16-C17-C18-O19 -46°; C17-C18-O20-H30 175° | 6.49
3: O1-C2-C3-C4 -9°; C7-C8-S9-O10 -97°; C8-S9-C12-C13 -106°; C16-C17-C18-O19 133°; C17-C18-O20-H30 178° | 7.04
4: O1-C2-C3-C4 -8°; C7-C8-S9-O10 2°; C8-S9-C12-C13 -32°; C16-C17-C18-O19 50°; C17-C18-O20-H30 -176° | 9.38
5: O1-C2-C3-C4 8°; C7-C8-S9-O10 -6°; C8-S9-C12-C13 -136°; C16-C17-C18-O19 47°; C17-C18-O20-H30 180° | 9.51